Calculated reaction energies (isolated molecules, 298.15 K, ±2 kJ/mol):

reaction: type | reaction enthalpy (kJ/mol) | ΔG (kJ/mol)
CC(C)C1C2CC21 + chlorine, ClCl ⇌ CC(CCl)C1C2CC21 + hydrogen chloride, Cl: chlorination of a saturated carbon | -120 | -119
CC(C)C1C2CC21 + hydrogen, [H][H] ⇌ CC(C)C1CC1C: opening of the four-membered ring with hydrogen | -200 | -166
CC(C)C1C2CC21 + chlorine, ClCl ⇌ CC(C)C1C2CC21Cl + hydrogen chloride, Cl: chlorination of a saturated carbon | -114 | -112
CC(C)C1C2CC21 + methane, C ⇌ ethane, CC + CCC1C2CC12: exchange of groups with methane | 19 | 15
CC1C2C(C=O)C12 + methanol, CO ⇌ COC(O)C1C2C(C)C12: addition of methanol to the carbonyl group | -45 | 9
CC1C2C(C=O)C12 + hydrogen, [H][H] ⇌ CCC1CC1C=O: opening of the three-membered ring with hydrogen | -201 | -167
CC1C2C(C=O)C12 + chlorine, ClCl ⇌ O=CC1C2C(CCl)C12 + hydrogen chloride, Cl: chlorination of a saturated carbon | -114 | -112
CC1C2C(C=O)C12 + hydroxylamine, NO ⇌ CC1C2C(C=NO)C12 + water, O: oxime formation | -48 | -40